# Reaction enthalpies from bond strengths, computed (gas phase, 298.15 K, bond dissociation enthalpies in kJ/mol, from a machine-learned potential, ±2 kJ/mol)

CC(Br)CCC1CC1 + ammonia, N → CC(N)CCC1CC1 + hydrogen bromide, Br
Broken: C-Br in CC(Br)CCC1CC1 300, N-H in ammonia, N 449
Formed: C-N in CC(N)CCC1CC1 359, Br-H in hydrogen bromide, Br 365
ΔH = 749 - 724 = 25 kJ/mol